Distorted molecules, calculated forces (hartree/bohr, ±0.00018) and positions (bohr). Atoms in the order of the SMILES, hydrogens last

C=CCC[C@H](F)Cl

Energy above the relaxed shape: 0.1096 hartree

atom	Fx (hartree/bohr)	Fy (hartree/bohr)	Fz (hartree/bohr)	x (bohr)	y (bohr)	z (bohr)
C1	0.0120	0.1433	0.1042	2.686	-3.273	0.986
C2	0.1478	-0.0598	-0.0078	1.193	-1.068	1.964
C3	-0.0313	-0.0877	0.0288	-1.398	-0.447	1.346
C4	-0.0428	0.1526	0.0947	-1.577	1.692	-0.214
C5	0.1113	-0.0282	-0.1216	-0.452	1.821	-2.531
F6	-0.0092	-0.0115	0.0272	-0.615	4.047	-3.940
Cl7	-0.0076	-0.0099	-0.0185	-1.807	-0.586	-4.425
H8	-0.0334	0.0141	-0.0075	4.722	-3.697	1.541
H9	-0.0516	-0.0741	-0.0610	1.780	-4.483	-0.044
H10	-0.0487	-0.0382	-0.0257	2.609	0.449	3.054
H11	0.0145	0.0059	0.0326	-2.328	-1.949	0.068
H12	0.0059	0.0054	-0.0357	-2.426	-0.336	3.263
H13	-0.0294	-0.0258	-0.0203	-0.455	3.353	0.904
H14	0.0207	-0.0028	-0.0039	-3.613	2.326	-0.312
H15	-0.0582	0.0166	0.0145	1.798	1.265	-2.667

Bond to hydrogen, length, relaxed length, force on H away from its neighbour:
C1–H8 2.152 2.042 -0.0363
C1–H9 1.829 2.045 0.1089
C2–H10 2.344 2.051 -0.0661
C3–H11 2.180 2.059 -0.0294
C3–H12 2.178 2.063 -0.0339
C4–H13 2.295 2.064 -0.0429
C4–H14 2.135 2.060 -0.0204
C5–H15 2.322 2.051 -0.0612

C#CCC/C(O)=C\COC

Energy above the relaxed shape: 0.0801 hartree

atom	Fx (hartree/bohr)	Fy (hartree/bohr)	Fz (hartree/bohr)	x (bohr)	y (bohr)	z (bohr)
C1	0.1273	0.1576	0.2232	-2.563	2.077	5.096
C2	-0.1379	-0.1454	-0.2338	-3.486	1.016	3.576
C3	-0.0322	-0.0297	0.0498	-4.512	-0.365	1.366
C4	-0.0642	0.0187	-0.1299	-2.402	-1.362	-0.167
C5	0.0861	-0.0054	0.0361	-1.322	0.733	-1.769
O6	0.0074	0.0609	-0.0489	-2.811	1.484	-3.610
C7	-0.0288	0.0278	-0.0344	1.129	1.623	-1.431
C8	0.0162	0.0490	0.0216	2.948	0.869	0.535
O9	0.0081	0.0009	-0.0050	5.260	-0.024	-0.417
C10	-0.0039	-0.0024	-0.0431	4.917	-2.411	-1.469
H11	0.0018	-0.0048	-0.0019	-1.849	3.242	6.573
H12	0.0051	0.0250	-0.0130	-5.475	-2.108	2.227
H13	0.0235	-0.0077	0.0149	-6.000	0.657	0.220
H14	0.0210	0.0209	0.0430	-3.380	-2.594	-1.871
H15	0.0417	-0.0344	0.0406	-0.997	-2.466	0.476
H16	-0.0331	-0.0442	0.0245	-1.840	2.949	-4.507
H17	-0.0214	-0.0359	0.0180	1.915	3.310	-2.652
H18	-0.0103	-0.0218	-0.0138	3.544	2.622	1.654
H19	-0.0069	-0.0168	0.0111	2.152	-0.381	1.896
H20	-0.0112	0.0082	0.0117	6.711	-3.166	-2.266
H21	0.0154	-0.0012	0.0187	3.511	-2.342	-3.103
H22	-0.0038	-0.0193	0.0104	4.148	-3.608	-0.045

Bond to hydrogen, length, relaxed length, force on H away from its neighbour:
C1–H11 2.012 2.007 -0.0035
C3–H12 2.170 2.060 -0.0275
C3–H13 2.138 2.060 -0.0280
C4–H14 2.319 2.060 -0.0516
C4–H15 1.899 2.053 0.0646
O6–H16 1.973 1.816 -0.0602
C7–H17 2.226 2.053 -0.0446
C8–H18 2.163 2.058 -0.0276
C8–H19 2.012 2.065 0.0207
C10–H20 2.103 2.052 -0.0169
C10–H21 2.157 2.065 -0.0242
C10–H22 2.013 2.070 0.0203

Nc1ccc(/C=C/C=C\CC(=O)O)cc1

Energy above the relaxed shape: 0.3963 hartree

atom	Fx (hartree/bohr)	Fy (hartree/bohr)	Fz (hartree/bohr)	x (bohr)	y (bohr)	z (bohr)
N1	0.0489	0.1488	-0.0132	6.253	7.502	1.015
C2	-0.1336	-0.2572	0.0342	5.237	5.474	0.974
C3	0.0571	0.0256	-0.0063	2.604	5.174	0.099
C4	0.0013	-0.0695	0.0715	1.520	2.891	-0.026
C5	-0.1124	-0.0212	-0.1250	2.662	0.585	1.421
C6	-0.2499	0.3426	-0.0993	1.613	-2.174	0.885
C7	0.1385	-0.0777	-0.0350	-1.271	-2.266	0.725
C8	-0.1261	0.1145	-0.0251	-1.860	-4.938	0.080
C9	-0.0632	-0.0212	0.0489	-4.313	-5.541	-0.420
C10	0.1548	-0.0670	-0.1428	-6.623	-3.446	-0.328
C11	-0.0433	0.0603	-0.0449	-6.333	-2.708	-3.094
O12	-0.0027	-0.0694	0.0362	-5.699	-0.620	-4.064
O13	0.0490	0.0602	-0.0090	-7.586	-4.478	-4.754
C14	0.0071	-0.1837	0.0618	5.105	0.872	1.741
C15	0.0377	0.2431	-0.0489	6.204	2.863	2.287
H16	0.0634	0.0148	0.0250	7.859	7.671	1.762
H17	-0.0040	0.0191	-0.0058	5.583	8.881	-0.041
H18	0.0063	0.0013	0.0021	1.568	6.771	-0.690
H19	-0.0165	-0.0105	-0.0135	-0.454	2.970	-0.351
H20	0.1597	-0.2486	0.1370	2.383	-3.367	1.635
H21	-0.0195	0.0357	-0.0085	-2.291	-0.885	-0.200
H22	0.0839	-0.1022	0.0570	-0.963	-6.063	1.141
H23	0.0338	0.0295	-0.0206	-5.295	-7.462	0.063
H24	0.0250	0.1020	0.0824	-6.378	-2.049	0.769
H25	-0.1234	-0.0667	0.0135	-8.283	-4.110	-0.347
H26	-0.0184	-0.0336	0.0320	-7.143	-3.448	-6.355
H27	-0.0136	0.0277	-0.0259	6.078	-0.899	2.687
H28	0.0602	0.0033	0.0224	8.018	2.949	2.855

Bond to hydrogen, length, relaxed length, force on H away from its neighbour:
N1–H16 1.779 1.901 0.0691
N1–H17 1.862 1.900 0.0189
C3–H18 2.061 2.046 -0.0030
C4–H19 2.002 2.043 0.0180
C6–H20 1.606 2.052 0.3253
C7–H21 1.950 2.046 0.0395
C8–H22 1.788 2.050 0.1402
C9–H23 2.211 2.042 -0.0451
C10–H24 1.793 2.055 0.1333
C10–H25 1.788 2.055 0.1392
O13–H26 1.955 1.825 -0.0481
C14–H27 2.231 2.045 -0.0389
C15–H28 1.903 2.046 0.0642

Nc1ccc([C@H]2CC[C@@H](CCl)C2=O)cc1

Energy above the relaxed shape: 0.0674 hartree

atom	Fx (hartree/bohr)	Fy (hartree/bohr)	Fz (hartree/bohr)	x (bohr)	y (bohr)	z (bohr)
N1	0.0660	0.0672	-0.0935	-2.545	-8.157	-1.872
C2	0.0252	0.0023	0.0092	-1.488	-5.874	-1.142
C3	-0.0126	-0.0001	-0.0684	-0.442	-4.180	-2.799
C4	0.0019	0.0066	0.0396	0.840	-2.021	-2.072
C5	-0.0232	-0.0382	-0.0656	1.310	-1.488	0.546
C6	-0.0238	0.0686	-0.0405	2.507	0.796	1.442
C7	-0.0113	-0.0649	-0.0186	3.613	2.739	-0.592
C8	0.0723	0.0480	-0.0088	1.225	4.298	-1.323
C9	-0.0662	0.0006	0.0034	0.152	4.872	1.181
C10	0.0429	0.0068	-0.0524	-2.691	5.608	1.132
Cl11	0.0031	-0.0119	0.0096	-3.201	8.502	-0.688
C12	0.0443	-0.0170	-0.0380	0.503	2.540	2.731
O13	-0.0354	-0.0062	0.0557	-0.401	2.038	4.684
C14	0.0398	0.0744	0.0608	0.400	-3.381	2.137
C15	-0.0733	-0.1118	0.0103	-0.898	-5.319	1.366
H16	-0.0010	-0.0036	0.0012	-3.364	-8.075	-3.586
H17	-0.0728	-0.0613	0.0903	-3.474	-8.950	-0.686
H18	0.0064	0.0052	0.0360	-0.747	-4.495	-4.938
H19	0.0055	0.0074	-0.0096	1.417	-0.730	-3.496
H20	0.0466	-0.0116	0.0492	3.800	0.300	2.747
H21	-0.0114	0.0273	0.0181	4.456	1.496	-2.165
H22	-0.0004	0.0092	0.0008	5.138	3.780	0.273
H23	-0.0210	-0.0174	-0.0134	0.057	3.349	-2.604
H24	-0.0098	-0.0243	0.0071	1.842	6.139	-2.254
H25	0.0191	0.0220	0.0107	1.118	6.322	2.132
H26	-0.0127	-0.0160	-0.0154	-3.681	4.178	0.162
H27	-0.0181	0.0122	0.0557	-3.545	5.823	2.831
H28	0.0003	-0.0028	-0.0150	0.638	-3.102	4.202
H29	0.0194	0.0291	-0.0185	-1.730	-6.784	2.774

Bond to hydrogen, length, relaxed length, force on H away from its neighbour:
N1–H16 1.901 1.902 -0.0008
N1–H17 1.702 1.901 0.1312
C3–H18 2.183 2.045 -0.0369
C4–H19 2.007 2.042 0.0132
C6–H20 1.903 2.060 0.0684
C7–H21 2.175 2.056 -0.0331
C7–H22 2.039 2.062 0.0047
C8–H23 1.976 2.062 0.0295
C8–H24 2.153 2.055 -0.0267
C9–H25 1.985 2.069 0.0305
C10–H26 1.991 2.054 0.0253
C10–H27 1.914 2.049 0.0589
C14–H28 2.097 2.044 -0.0151
C15–H29 2.196 2.044 -0.0386

CC#CCN(C)C(=O)CO

Energy above the relaxed shape: 0.0140 hartree

atom	Fx (hartree/bohr)	Fy (hartree/bohr)	Fz (hartree/bohr)	x (bohr)	y (bohr)	z (bohr)
C1	-0.0043	-0.0330	-0.0282	2.050	-4.785	-4.486
C2	0.0310	-0.0325	-0.0219	0.495	-2.992	-3.231
C3	-0.0595	0.0652	0.0448	-0.740	-1.411	-2.293
C4	0.0371	-0.0331	0.0104	-2.354	0.495	-0.887
N5	-0.0077	0.0358	-0.0402	-1.503	0.665	1.783
C6	0.0156	-0.0229	0.0171	-2.414	-1.207	3.456
C7	-0.0032	-0.0007	-0.0082	0.305	2.351	2.464
O8	0.0069	0.0036	0.0142	1.189	2.383	4.582
C9	0.0222	-0.0440	-0.0010	1.324	4.277	0.509
O10	-0.0012	0.0004	0.0198	3.279	5.659	1.593
H11	0.0071	0.0122	0.0053	1.023	-6.597	-4.812
H12	0.0107	-0.0022	0.0124	3.770	-5.213	-3.529
H13	-0.0017	0.0046	-0.0011	2.608	-4.157	-6.362
H14	-0.0119	-0.0021	-0.0008	-4.279	-0.123	-0.885
H15	-0.0009	0.0164	-0.0037	-2.206	2.260	-1.831
H16	-0.0094	-0.0036	-0.0113	-1.661	-0.784	5.362
H17	0.0015	0.0056	0.0013	-4.466	-1.403	3.424
H18	-0.0052	-0.0024	0.0073	-1.586	-2.999	2.808
H19	-0.0176	0.0187	-0.0075	-0.177	5.403	-0.164
H20	-0.0073	0.0109	0.0115	2.088	3.137	-1.119
H21	-0.0022	0.0031	-0.0203	3.318	5.150	3.399

Bond to hydrogen, length, relaxed length, force on H away from its neighbour:
C1–H11 2.108 2.056 -0.0148
C1–H12 2.014 2.056 0.0155
C1–H13 2.056 2.056 0.0019
C4–H14 2.022 2.062 0.0120
C4–H15 2.007 2.055 0.0161
C6–H16 2.093 2.049 -0.0144
C6–H17 2.062 2.058 -0.0020
C6–H18 2.078 2.062 -0.0023
C9–H19 1.993 2.068 0.0263
C9–H20 2.129 2.066 -0.0172
O10–H21 1.877 1.830 -0.0204

O=C(/C=C(\O)C(F)(F)F)Cc1ccccc1

Energy above the relaxed shape: 0.0146 hartree

atom	Fx (hartree/bohr)	Fy (hartree/bohr)	Fz (hartree/bohr)	x (bohr)	y (bohr)	z (bohr)
O1	0.0430	-0.0038	-0.0024	-4.492	-0.935	2.446
C2	-0.0310	0.0156	0.0006	-2.140	-1.228	2.067
C3	-0.0186	-0.0264	-0.0170	-0.254	0.549	3.100
C4	0.0333	0.0170	0.0168	-1.136	2.472	4.474
O5	-0.0320	-0.0087	-0.0047	-3.442	2.987	5.099
C6	-0.0170	0.0053	-0.0059	0.713	4.361	5.654
F7	0.0036	-0.0036	0.0001	0.567	4.321	8.164
F8	0.0016	0.0019	0.0023	3.075	3.902	4.955
F9	0.0056	-0.0038	-0.0008	0.085	6.709	4.931
C10	-0.0232	-0.0193	0.0179	-1.217	-3.324	0.372
C11	0.0123	0.0006	-0.0091	-0.025	-2.348	-1.944
C12	0.0169	-0.0182	0.0165	2.548	-2.518	-2.406
C13	-0.0161	0.0013	0.0260	3.701	-1.617	-4.591
C14	-0.0217	0.0224	-0.0585	2.199	-0.343	-6.231
C15	0.0083	0.0087	0.0012	-0.452	-0.153	-5.916
C16	-0.0143	0.0218	-0.0317	-1.500	-1.180	-3.719
H17	-0.0017	0.0011	0.0016	1.725	0.317	2.678
H18	0.0117	0.0080	0.0048	-4.545	1.654	4.270
H19	0.0078	-0.0069	0.0058	0.153	-4.379	1.442
H20	0.0147	0.0146	0.0006	-2.851	-4.629	0.004
H21	-0.0034	0.0027	-0.0026	3.726	-3.487	-1.013
H22	0.0155	-0.0037	-0.0031	5.681	-1.720	-4.831
H23	-0.0060	-0.0068	0.0203	3.001	0.453	-8.020
H24	0.0152	-0.0164	0.0163	-1.640	0.945	-7.293
H25	-0.0045	-0.0033	0.0050	-3.504	-0.937	-3.465

Bond to hydrogen, length, relaxed length, force on H away from its neighbour:
C3–H17 2.037 2.034 -0.0021
O5–H18 1.919 1.872 -0.0144
C10–H19 2.033 2.062 0.0119
C10–H20 2.123 2.057 -0.0204
C12–H21 2.066 2.045 -0.0050
C13–H22 1.997 2.043 0.0159
C14–H23 2.116 2.043 -0.0220
C15–H24 2.124 2.043 -0.0275
C16–H25 2.035 2.047 0.0047